**Conformers, calculated (isolated molecules, atoms numbered as in the SMILES, hydrogens last, machine-learned potential, ±0.004 eV)**

C/N=C(\CN)CC(C)=O:

conformer,shape,relative energy (eV)
1,N2-C3-C4-N5 -179°; C3-C4-N5-H15 -165°; N2-C3-C6-C7 108°; C3-C6-C7-C8 -169°; hydrogen bond N5-H···O9 2.28 Å,0.000
2,N2-C3-C4-N5 -173°; C3-C4-N5-H15 66°; N2-C3-C6-C7 -98°; C3-C6-C7-C8 93°; hydrogen bond N5-H···O9 2.23 Å,0.047
3,N2-C3-C4-N5 -78°; C3-C4-N5-H15 -75°; N2-C3-C6-C7 102°; C3-C6-C7-C8 -91°,0.075
4,N2-C3-C4-N5 -107°; C3-C4-N5-H15 -168°; N2-C3-C6-C7 -94°; C3-C6-C7-C8 93°,0.081
5,N2-C3-C4-N5 -114°; C3-C4-N5-H15 -170°; N2-C3-C6-C7 -105°; C3-C6-C7-C8 172°,0.090

C/N=C(/CN)CC(F)F:

conformer,shape,relative energy (eV)
1,N2-C3-C4-N5 -5°; C3-C4-N5-H15 -68°; N2-C3-C6-C7 78°; C3-C6-C7-F8 180°,0.000
2,N2-C3-C4-N5 5°; C3-C4-N5-H15 65°; N2-C3-C6-C7 -96°; C3-C6-C7-F8 -60°,0.041
3,N2-C3-C4-N5 -116°; C3-C4-N5-H15 73°; N2-C3-C6-C7 -100°; C3-C6-C7-F8 -179°,0.043
4,N2-C3-C4-N5 149°; C3-C4-N5-H15 173°; N2-C3-C6-C7 -80°; C3-C6-C7-F8 70°,0.089
5,N2-C3-C4-N5 -149°; C3-C4-N5-H15 -87°; N2-C3-C6-C7 -100°; C3-C6-C7-F8 179°,0.097

C/N=C(/CN)CF:

conformer,shape,relative energy (eV)
1,N2-C3-C4-N5 -2°; C3-C4-N5-H13 54°; N2-C3-C6-F7 -180°,0.000
2,N2-C3-C4-N5 -122°; C3-C4-N5-H13 -168°; N2-C3-C6-F7 -58°,0.041
3,N2-C3-C4-N5 -122°; C3-C4-N5-H13 -84°; N2-C3-C6-F7 -165°,0.069
4,N2-C3-C4-N5 2°; C3-C4-N5-H13 60°; N2-C3-C6-F7 -75°,0.071

C/N=C(\CN)CF:

conformer,shape,relative energy (eV)
1,N2-C3-C4-N5 84°; C3-C4-N5-H13 -57°; N2-C3-C6-F7 -136°,0.000
2,N2-C3-C4-N5 -80°; C3-C4-N5-H13 -179°; N2-C3-C6-F7 135°,0.012
3,N2-C3-C4-N5 -94°; C3-C4-N5-H13 70°; N2-C3-C6-F7 -129°,0.013
4,N2-C3-C4-N5 -65°; C3-C4-N5-H13 -178°; N2-C3-C6-F7 -131°,0.055

C/N=C(/CN)CNC(C)=O:

conformer,shape,relative energy (eV)
1,N2-C3-C4-N5 -118°; C3-C4-N5-H16 -167°; N2-C3-C6-N7 94°; C3-C6-N7-C8 -110°; C6-N7-C8-C9 176°,0.000
2,N2-C3-C4-N5 1°; C3-C4-N5-H16 -47°; N2-C3-C6-N7 -63°; C3-C6-N7-C8 -72°; C6-N7-C8-C9 177°,0.067
3,N2-C3-C4-N5 -109°; C3-C4-N5-H16 -57°; N2-C3-C6-N7 67°; C3-C6-N7-C8 97°; C6-N7-C8-C9 -177°; hydrogen bond N5-H···O10 2.18 Å,0.075
4,N2-C3-C4-N5 4°; C3-C4-N5-H16 -50°; N2-C3-C6-N7 -76°; C3-C6-N7-C8 -156°; C6-N7-C8-C9 -176°,0.103

C/N=C(/CN)C[N+](=O)[O-]:

conformer,shape,relative energy (eV)
1,N2-C3-C4-N5 -121°; C3-C4-N5-H15 77°; N2-C3-C6-N7 -82°; C3-C6-N7-O8 112°,0.000
2,N2-C3-C4-N5 -138°; C3-C4-N5-H15 -168°; N2-C3-C6-N7 94°; C3-C6-N7-O8 -20°,0.022
3,N2-C3-C4-N5 -4°; C3-C4-N5-H15 -68°; N2-C3-C6-N7 81°; C3-C6-N7-O8 -110°,0.026
4,N2-C3-C4-N5 3°; C3-C4-N5-H15 66°; N2-C3-C6-N7 -77°; C3-C6-N7-O8 -59°,0.026
5,N2-C3-C4-N5 -116°; C3-C4-N5-H15 -63°; N2-C3-C6-N7 87°; C3-C6-N7-O8 -64°,0.079